Calculated bond dissociation enthalpies (isolated molecules, 298.15 K, from a machine-learned potential, ±0.5 kcal/mol)

**O=Cc1cccc(F)n1**

bond: radicals formed | bond dissociation enthalpy (kcal/mol)
C-F: O=Cc1ccc[c]n1 + [F] (fluorine atom) | 126.4
C-H: O=Cc1[c]ccc(F)n1 + [H] (hydrogen atom) | 116.6
C-H: O=Cc1cc[c]c(F)n1 + [H] (hydrogen atom) | 115.5
C-H: O=Cc1c[c]cc(F)n1 + [H] (hydrogen atom) | 113.1
C-C: [CH]=O (formyl radical) + Fc1ccc[c]n1 | 94.7
C-H: O=[C]c1cccc(F)n1 + [H] (hydrogen atom) | 93.6

**O=Cc1cccc(O)n1**

C-H: O=Cc1[c]ccc(O)n1 + [H] (hydrogen atom) | 116.5
C-O: O=Cc1ccc[c]n1 + [OH] (hydroxyl radical) | 115.4
C-H: O=Cc1cc[c]c(O)n1 + [H] (hydrogen atom) | 115.2
C-H: O=Cc1c[c]cc(O)n1 + [H] (hydrogen atom) | 112.8
O-H: [O]c1cccc(C=O)n1 + [H] (hydrogen atom) | 97.9
C-C: [CH]=O (formyl radical) + Oc1ccc[c]n1 | 94.8
C-H: O=[C]c1cccc(O)n1 + [H] (hydrogen atom) | 93.1

**O=[N+]([O-])c1cccc(-c2ccccc2)n1**

C-C: O=[N+]([O-])c1ccc[c]n1 + [c]1ccccc1 (phenyl radical) | 116.3
C-H: O=[N+]([O-])c1[c]ccc(-c2ccccc2)n1 + [H] (hydrogen atom) | 115.8
C-H: O=[N+]([O-])c1c[c]cc(-c2ccccc2)n1 + [H] (hydrogen atom) | 113.1
C-H: O=[N+]([O-])c1cccc(-c2cc[c]cc2)n1 + [H] (hydrogen atom) | 113.0
C-H: O=[N+]([O-])c1cccc(-c2c[c]ccc2)n1 + [H] (hydrogen atom) | 112.9
C-H: O=[N+]([O-])c1cc[c]c(-c2ccccc2)n1 + [H] (hydrogen atom) | 112.7
C-H: O=[N+]([O-])c1cccc(-c2[c]cccc2)n1 + [H] (hydrogen atom) | 111.3
C-N: O=[N+][O-] + [c]1cccc(-c2ccccc2)n1 | 66.5

**O=[N+]([O-])c1cccc(C(F)(F)F)n1**

C-F: O=[N+]([O-])c1cccc([C](F)F)n1 + [F] (fluorine atom) | 117.8
C-H: O=[N+]([O-])c1[c]ccc(C(F)(F)F)n1 + [H] (hydrogen atom) | 116.0
C-H: O=[N+]([O-])c1cc[c]c(C(F)(F)F)n1 + [H] (hydrogen atom) | 115.7
C-H: O=[N+]([O-])c1c[c]cc(C(F)(F)F)n1 + [H] (hydrogen atom) | 113.9
C-C: O=[N+]([O-])c1ccc[c]n1 + F[C](F)F | 103.8
C-N: O=[N+][O-] + FC(F)(F)c1ccc[c]n1 | 65.1

**O=[N+]([O-])c1cccc(F)n1**

C-F: O=[N+]([O-])c1ccc[c]n1 + [F] (fluorine atom) | 126.3
C-H: O=[N+]([O-])c1[c]ccc(F)n1 + [H] (hydrogen atom) | 116.8
C-H: O=[N+]([O-])c1cc[c]c(F)n1 + [H] (hydrogen atom) | 116.2
C-H: O=[N+]([O-])c1c[c]cc(F)n1 + [H] (hydrogen atom) | 114.0
C-N: O=[N+][O-] + Fc1ccc[c]n1 | 66.1

**O=[N+]([O-])c1cccc(O)n1**

C-H: O=[N+]([O-])c1[c]ccc(O)n1 + [H] (hydrogen atom) | 116.8
C-O: O=[N+]([O-])c1ccc[c]n1 + [OH] (hydroxyl radical) | 116.4
C-H: O=[N+]([O-])c1cc[c]c(O)n1 + [H] (hydrogen atom) | 115.9
C-H: O=[N+]([O-])c1c[c]cc(O)n1 + [H] (hydrogen atom) | 113.6
O-H: [O]c1cccc([N+](=O)[O-])n1 + [H] (hydrogen atom) | 99.4
C-N: O=[N+][O-] + Oc1ccc[c]n1 | 67.3

**O=[N+]([O-])c1cccc(S)n1**

C-H: O=[N+]([O-])c1[c]ccc(S)n1 + [H] (hydrogen atom) | 116.2
C-H: O=[N+]([O-])c1cc[c]c(S)n1 + [H] (hydrogen atom) | 114.6
C-H: O=[N+]([O-])c1c[c]cc(S)n1 + [H] (hydrogen atom) | 113.3
S-H: O=[N+]([O-])c1cccc([S])n1 + [H] (hydrogen atom) | 87.6
C-S: O=[N+]([O-])c1ccc[c]n1 + [SH] (sulfanyl radical) | 86.2
C-N: O=[N+][O-] + Sc1ccc[c]n1 | 66.5

**OCc1cccc(C(F)(F)F)n1**

C-F: OCc1cccc([C](F)F)n1 + [F] (fluorine atom) | 118.4
C-H: OCc1cc[c]c(C(F)(F)F)n1 + [H] (hydrogen atom) | 115.3
C-H: OCc1[c]ccc(C(F)(F)F)n1 + [H] (hydrogen atom) | 113.9
C-H: OCc1c[c]cc(C(F)(F)F)n1 + [H] (hydrogen atom) | 113.0
O-H: [O]Cc1cccc(C(F)(F)F)n1 + [H] (hydrogen atom) | 106.1
C-C: OCc1ccc[c]n1 + F[C](F)F | 105.0
C-C: [CH2]O + FC(F)(F)c1ccc[c]n1 | 98.3
C-O: [OH] (hydroxyl radical) + [CH2]c1cccc(C(F)(F)F)n1 | 84.4
C-H: O[CH]c1cccc(C(F)(F)F)n1 + [H] (hydrogen atom) | 79.2